Bonds broken and formed (calculated, gas phase, 298.15 K, bond dissociation enthalpies in kJ/mol, machine-learned potential, ±2 kJ/mol):

[N-]=[N+]=NC(=O)CCF + CCl -> CCF + [N-]=[N+]=NC(=O)CCl
Broken: C-C in [N-]=[N+]=NC(=O)CCF 361.8, C-Cl in CCl 349.7
Formed: C-C in CCF 388.2, C-Cl in [N-]=[N+]=NC(=O)CCl 311.9
ΔH = 711.5 - 700.1 = 11.4 kJ/mol

C#CCC(=O)NC + CCl -> CNC + C#CCC(=O)Cl
Broken: N-C in C#CCC(=O)NC 417.1, C-Cl in CCl 349.7
Formed: N-C in CNC 339.8, C-Cl in C#CCC(=O)Cl 350.3
ΔH = 766.8 - 690.1 = 76.7 kJ/mol